Calculated electron affinities of radicals (gas phase, 298.15 K, ±0.5 kcal/mol):

radical: anion | electron affinity (kcal/mol)
[O]CC(Cl)c1cccs1: [O-]CC(Cl)c1cccs1 | 62.0
[CH2]C(=O)C1CCCSC1: [CH2-]C(=O)C1CCCSC1 | 48.6
CC(=O)[C]1CCCSC1: CC(=O)[C-]1CCCSC1 | 40.0